Calculated positions (Å), molecules relaxed and distorted. Atoms in the order of the SMILES, hydrogens last

O=C(/C=C/[N+](=O)[O-])CC(F)(F)F:

Relaxed:
16
positions
O -0.666 -1.996 0.142
C -0.592 -0.793 0.244
C -0.006 0.053 -0.835
C 0.529 -0.533 -1.901
N 1.103 0.268 -2.974
O 1.609 -0.364 -3.891
O 1.043 1.485 -2.896
C -1.123 -0.083 1.476
C -0.022 0.480 2.341
F 0.843 -0.465 2.711
F -0.525 1.029 3.447
F 0.675 1.431 1.703
H -0.010 1.130 -0.754
H 0.595 -1.594 -2.072
H -1.684 -0.799 2.069
H -1.768 0.747 1.189

27.5 kJ/mol higher:
16
positions
O -0.666 -1.996 0.142
C -0.592 -0.793 0.244
C -0.006 0.053 -0.835
C 0.529 -0.533 -1.901
N 1.103 0.268 -2.974
O 1.609 -0.364 -3.891
O 1.043 1.485 -2.896
C -1.123 -0.083 1.476
C -0.022 0.480 2.341
F 0.843 -0.465 2.711
F -0.485 0.986 3.359
F 0.675 1.431 1.703
H -0.010 1.130 -0.754
H 0.595 -1.594 -2.072
H -1.684 -0.799 2.069
H -1.768 0.747 1.189

CS(=O)(=O)CSSCc1ccco1:

26.7 kJ/mol higher:
23
positions
C 2.824 -1.450 -0.377
S 2.439 -0.079 -1.353
O 1.999 -0.490 -2.634
O 3.523 0.853 -1.264
C 1.027 0.675 -0.574
S 1.298 1.272 1.151
S 0.630 -0.340 2.207
C -1.163 0.066 2.328
C -1.872 0.146 1.076
C -2.336 1.194 0.347
C -2.747 0.702 -0.909
C -2.532 -0.622 -0.859
O -1.926 -0.965 0.330
H 3.603 -1.958 -0.895
H 3.107 -1.140 0.594
H 1.922 -2.062 -0.344
H 0.186 0.034 -0.648
H 0.851 1.596 -1.174
H -1.281 0.971 2.919
H -1.576 -0.816 2.918
H -2.302 2.239 0.681
H -3.166 1.278 -1.713
H -2.687 -1.425 -1.579

Relaxed:
23
positions
C 2.809 -1.455 -0.380
S 2.454 -0.041 -1.372
O 2.000 -0.492 -2.656
O 3.558 0.867 -1.276
C 1.041 0.718 -0.587
S 1.318 1.252 1.119
S 0.627 -0.311 2.209
C -1.165 0.060 2.348
C -1.833 0.177 1.041
C -2.301 1.243 0.340
C -2.744 0.732 -0.922
C -2.506 -0.600 -0.891
O -1.948 -0.961 0.299
H 3.622 -1.964 -0.893
H 3.123 -1.132 0.608
H 1.928 -2.090 -0.333
H 0.193 0.042 -0.659
H 0.850 1.604 -1.196
H -1.288 0.980 2.913
H -1.561 -0.774 2.930
H -2.321 2.262 0.683
H -3.181 1.282 -1.736
H -2.674 -1.398 -1.591